# Calculated geometry (gas phase, Å, at the energy minimum)

37
C12H22O2S
C 0.8650 -1.8313 1.9892
H -1.9354 1.8695 2.1124
H 0.3761 -2.4589 -1.2697
S 2.2961 -0.4758 -1.2592
C 1.4424 -0.5916 1.2974
H 0.1964 -3.7267 1.0988
H -1.1489 1.6966 -4.7183
C 0.7957 -2.8504 0.8579
H -0.6817 0.0210 -4.3992
H 2.0590 0.6153 2.9234
C -0.5954 1.3122 -2.6852
H -1.1322 2.1641 -2.2598
H -2.5006 0.6708 -0.9964
C 0.8456 -0.6289 -0.1491
C 0.0082 1.1274 2.6430
H 0.4515 1.6018 -2.8164
H -0.6346 2.5577 1.1587
C -0.9940 1.6315 1.6155
H 1.4793 -2.1466 2.8327
O -0.6635 0.2054 -1.7884
H 0.4023 1.4398 -0.5351
H 1.6151 -0.5408 -2.4102
H 1.8012 -3.1875 0.5982
H -1.5574 -0.3242 0.9444
H -0.1419 -1.6385 2.3649
C 1.3683 0.7197 2.0833
H -2.2547 0.6170 -3.8626
O -2.4520 1.1569 -0.1667
H 0.1681 1.9214 3.3744
H -0.8760 -1.9501 -0.1526
C 0.2045 -2.0302 -0.2863
H 1.7695 1.5301 1.4670
H 2.5111 -0.7961 1.1775
H -0.4271 0.2937 3.1981
C -1.2077 0.8844 -3.9957
C -1.3120 0.6499 0.5054
C -0.1405 0.4914 -0.4911
SMILES: CCO[C@H]1[C@H](O)CCC[C@H]2CCC[C@]21S